Calculated conformers (gas phase, atoms numbered as in the SMILES, hydrogens last, ±0.4 kJ/mol)

O=C1[C@H](B(O)O)CC[C@@H]1c1ccco1:

conformer: shape, energy above the lowest (kJ/mol)
- 1: C2-C3-B4-O5 -145°; C3-B4-O5-H16 -178°; C3-B4-O6-H17 -6°; C8-C9-C10-C11 -118°; hydrogen bond O6-H···O1 2.02 Å, 0.00
- 2: C2-C3-B4-O5 -26°; C3-B4-O5-H16 3°; C3-B4-O6-H17 177°; C8-C9-C10-C11 121°, 9.19
- 3: C2-C3-B4-O5 36°; C3-B4-O5-H16 -4°; C3-B4-O6-H17 1°; C8-C9-C10-C11 -69°; hydrogen bond O5-H···O1 2.01 Å, 16.96
- 4: C2-C3-B4-O5 -26°; C3-B4-O5-H16 4°; C3-B4-O6-H17 -4°; C8-C9-C10-C11 119°, 20.21
- 5: C2-C3-B4-O5 107°; C3-B4-O5-H16 -177°; C3-B4-O6-H17 179°; C8-C9-C10-C11 -30°, 32.54

CC(C)(C)NC(=S)NF:

- 1: C1-C2-N5-C6 -62°; C2-N5-C6-S7 -1°; N5-C6-N8-F9 26°, 0.00
- 2: C1-C2-N5-C6 -97°; C2-N5-C6-S7 -159°; N5-C6-N8-F9 46°, 22.62
- 3: C1-C2-N5-C6 66°; C2-N5-C6-S7 -5°; N5-C6-N8-F9 174°, 34.57
- 4: C1-C2-N5-C6 52°; C2-N5-C6-S7 -149°; N5-C6-N8-F9 172°, 39.43

CN(C)[C@H]1CCCC[C@H]1C(C)(C)C:

- 1: C1-N2-C4-C5 76°; C8-C9-C10-C11 -68°; N2 on C4 axial; C10 on C9 equatorial, 0.00
- 2: C1-N2-C4-C5 159°; C8-C9-C10-C11 -32°; N2 on C4 equatorial; C10 on C9 axial, 9.36
- 3: C1-N2-C4-C5 33°; C8-C9-C10-C11 -43°, 26.59

CC(=O)N/C(CCO)=N\O:

- 1: C1-C2-N4-C5 -178°; C2-N4-C5-C6 -5°; N4-C5-C6-C7 -180°; C5-C6-C7-O8 64°; C6-C7-O8-H19 -66°; hydrogen bond O8-H···N9 2.16 Å, 0.00
- 2: C1-C2-N4-C5 -179°; C2-N4-C5-C6 -2°; N4-C5-C6-C7 -68°; C5-C6-C7-O8 138°; C6-C7-O8-H19 -66°; hydrogen bond O8-H···O3 2.14 Å, 3.09
- 3: C1-C2-N4-C5 -179°; C2-N4-C5-C6 -8°; N4-C5-C6-C7 -73°; C5-C6-C7-O8 -177°; C6-C7-O8-H19 -170°, 10.12
- 4: C1-C2-N4-C5 -178°; C2-N4-C5-C6 -3°; N4-C5-C6-C7 -179°; C5-C6-C7-O8 176°; C6-C7-O8-H19 64°, 11.61
- 5: C1-C2-N4-C5 -2°; C2-N4-C5-C6 -4°; N4-C5-C6-C7 -175°; C5-C6-C7-O8 -66°; C6-C7-O8-H19 66°; hydrogen bond O8-H···N9 2.15 Å, 16.50

C#CN1C[C@](O)(C(C)C)[C@]1(N)COC(=O)CC=O:

- 1: C4-C5-O6-H22 81°; C4-C5-C7-C8 -172°; C5-C10-N11-H30 -132°; C5-C10-C12-O13 -156°; C10-C12-O13-C14 -95°; hydrogen bond O6-H···N11 1.95 Å; hydrogen bond N11-H···O15 2.17 Å, 0.00
- 2: C4-C5-O6-H22 156°; C4-C5-C7-C8 60°; C5-C10-N11-H30 66°; C5-C10-C12-O13 -172°; C10-C12-O13-C14 143°, 2.27
- 3: C4-C5-O6-H22 71°; C4-C5-C7-C8 -172°; C5-C10-N11-H30 130°; C5-C10-C12-O13 89°; C10-C12-O13-C14 -176°; hydrogen bond O6-H···N11 2.02 Å, 6.26
- 4: C4-C5-O6-H22 69°; C4-C5-C7-C8 88°; C5-C10-N11-H30 -109°; C5-C10-C12-O13 82°; C10-C12-O13-C14 -130°; hydrogen bond O6-H···N11 1.99 Å, 15.48
- 5: C4-C5-O6-H22 70°; C4-C5-C7-C8 72°; C5-C10-N11-H30 -117°; C5-C10-C12-O13 39°; C10-C12-O13-C14 82°; hydrogen bond O6-H···N11 1.94 Å; hydrogen bond N11-H···O15 2.08 Å, 16.64

C#CN1C[C@](O)(C(C)C)[C@@]1(N)COC(=O)CC=O:

- 1: C4-C5-O6-H22 30°; C4-C5-C7-C8 62°; C5-C10-N11-H30 178°; C5-C10-C12-O13 174°; C10-C12-O13-C14 -149°, 0.00
- 2: C4-C5-O6-H22 166°; C4-C5-C7-C8 -176°; C5-C10-N11-H30 -61°; C5-C10-C12-O13 -74°; C10-C12-O13-C14 -177°, 0.64
- 3: C4-C5-O6-H22 52°; C4-C5-C7-C8 64°; C5-C10-N11-H30 -34°; C5-C10-C12-O13 -80°; C10-C12-O13-C14 116°; hydrogen bond O6-H···O15 2.03 Å, 7.86
- 4: C4-C5-O6-H22 -93°; C4-C5-C7-C8 64°; C5-C10-N11-H30 -136°; C5-C10-C12-O13 169°; C10-C12-O13-C14 96°, 9.76
- 5: C4-C5-O6-H22 38°; C4-C5-C7-C8 -34°; C5-C10-N11-H30 -150°; C5-C10-C12-O13 -88°; C10-C12-O13-C14 -178°, 17.81